**Enthalpies of isomers (computed, isolated molecules, 298.15 K)**

**C13H13FO3 (±1.1 kJ/mol)**

{"isomer": "C=C[C@H](OC(=O)Cc1ccc(F)cc1)[C@@H]1CO1", "delta_h_relative_to_the_lowest_isomer_listed_kj_per_mol": 2.1}
{"isomer": "C=C[C@H](OC(=O)Cc1ccc(F)cc1)[C@H]1CO1", "delta_h_relative_to_the_lowest_isomer_listed_kj_per_mol": 0.0}

**C6H4N2O3 (±2 kJ/mol)**

{"isomer": "O=Cc1ccnc([N+](=O)[O-])c1", "delta_h_relative_to_the_lowest_isomer_listed_kj_per_mol": 298.7}
{"isomer": "O=Cc1ccc([N+](=O)[O-])nc1", "delta_h_relative_to_the_lowest_isomer_listed_kj_per_mol": 296.9}
{"isomer": "O=Cc1cc([N+](=O)[O-])ccn1", "delta_h_relative_to_the_lowest_isomer_listed_kj_per_mol": 292.9}
{"isomer": "O=Cc1ccc([N+](=O)[O-])cn1", "delta_h_relative_to_the_lowest_isomer_listed_kj_per_mol": 292.3}
{"isomer": "O=Cc1cccc([N+](=O)[O-])n1", "delta_h_relative_to_the_lowest_isomer_listed_kj_per_mol": 289.8}
{"isomer": "O=Cc1cnc(C(=O)O)cn1", "delta_h_relative_to_the_lowest_isomer_listed_kj_per_mol": 0.0}

**C18H29N3O2S (±1.4 kJ/mol)**

{"isomer": "C#C[C@H]1CCCO[C@](C(=O)N[C@H]2CC[C@H]3SC[C@@]32N)(C(C)(C)C)N1", "delta_h_relative_to_the_lowest_isomer_listed_kj_per_mol": 93.6}
{"isomer": "C#C[C@H]1CCCO[C@](C(=O)N[C@H]2CC[C@@H]3SC[C@@]23N)(C(C)(C)C)N1", "delta_h_relative_to_the_lowest_isomer_listed_kj_per_mol": 84.4}
{"isomer": "C#C[C@H]1CCCO[C@](C(=O)N[C@H]2CC[C@H]3SC[C@]32N)(C(C)(C)C)N1", "delta_h_relative_to_the_lowest_isomer_listed_kj_per_mol": 2.0}
{"isomer": "C#C[C@H]1CCCO[C@](C(=O)N[C@@H]2CC[C@H]3SC[C@@]23N)(C(C)(C)C)N1", "delta_h_relative_to_the_lowest_isomer_listed_kj_per_mol": 0.0}

**C5H9NO2 (±0.8 kJ/mol)**

{"isomer": "NC(=O)/C=C/CCO", "delta_h_relative_to_the_lowest_isomer_listed_kj_per_mol": 3.0}
{"isomer": "NC(=O)/C=C\\CCO", "delta_h_relative_to_the_lowest_isomer_listed_kj_per_mol": 0.0}

**C10H14O (±0.9 kJ/mol)**

{"isomer": "C(=C/[C@H]1C[C@H]1[C@H]1CO1)/C1CC1", "delta_h_relative_to_the_lowest_isomer_listed_kj_per_mol": 8.2}
{"isomer": "C(=C/[C@H]1C[C@H]1[C@@H]1CO1)/C1CC1", "delta_h_relative_to_the_lowest_isomer_listed_kj_per_mol": 6.2}
{"isomer": "C(=C\\[C@H]1C[C@H]1[C@@H]1CO1)/C1CC1", "delta_h_relative_to_the_lowest_isomer_listed_kj_per_mol": 4.7}
{"isomer": "C(=C/[C@H]1C[C@@H]1[C@H]1CO1)/C1CC1", "delta_h_relative_to_the_lowest_isomer_listed_kj_per_mol": 0.0}

**C20H26N2O (±4 kJ/mol)**

{"isomer": "c1ccc2cc(CO[C@H]3CCCN[C@@H]4NCCC[C@@H]43)ccc2c1", "delta_h_relative_to_the_lowest_isomer_listed_kj_per_mol": 5.3}
{"isomer": "c1ccc2c3c(ccc2c1)OCN[C@H]3CC[C@@H]1CCCNCC1", "delta_h_relative_to_the_lowest_isomer_listed_kj_per_mol": 0.0}